# Calculated conformers (gas phase, atoms numbered as in the SMILES, hydrogens last, from a machine-learned potential, ±0.1 kcal/mol)

## CO/C(CS)=N\Cc1ccc(N)cc1

| conformer | shape | energy above the lowest (kcal/mol) |
| --- | --- | --- |
| 1 | C1-O2-C3-C4 13°; O2-C3-C4-S5 75°; C3-C4-S5-H20 53°; C3-N6-C7-C8 -87°; N6-C7-C8-C9 106° | 0.00 |
| 2 | C1-O2-C3-C4 -13°; O2-C3-C4-S5 -74°; C3-C4-S5-H20 -57°; C3-N6-C7-C8 -83°; N6-C7-C8-C9 -71° | 0.27 |
| 3 | C1-O2-C3-C4 -15°; O2-C3-C4-S5 -73°; C3-C4-S5-H20 -57°; C3-N6-C7-C8 -83°; N6-C7-C8-C9 106° | 0.37 |
| 4 | C1-O2-C3-C4 -6°; O2-C3-C4-S5 -79°; C3-C4-S5-H20 -56°; C3-N6-C7-C8 176°; N6-C7-C8-C9 -7° | 0.52 |

## CO/C(CSC)=N/CBr

| conformer | shape | energy above the lowest (kcal/mol) |
| --- | --- | --- |
| 1 | C1-O2-C3-C4 -179°; O2-C3-C4-S5 101°; C3-C4-S5-C6 -61°; C3-N7-C8-Br9 -80° | 0.00 |
| 2 | C1-O2-C3-C4 -178°; O2-C3-C4-S5 97°; C3-C4-S5-C6 -180°; C3-N7-C8-Br9 -83° | 1.21 |
| 3 | C1-O2-C3-C4 177°; O2-C3-C4-S5 -71°; C3-C4-S5-C6 -67°; C3-N7-C8-Br9 80° | 1.24 |
| 4 | C1-O2-C3-C4 179°; O2-C3-C4-S5 46°; C3-C4-S5-C6 61°; C3-N7-C8-Br9 83° | 1.96 |

## CO/C(CSC)=N\CC(F)(F)F

| conformer | shape | energy above the lowest (kcal/mol) |
| --- | --- | --- |
| 1 | C1-O2-C3-C4 7°; O2-C3-C4-S5 77°; C3-C4-S5-C6 66°; C3-N7-C8-C9 -177°; N7-C8-C9-F10 60° | 0.00 |
| 2 | C1-O2-C3-C4 10°; O2-C3-C4-S5 75°; C3-C4-S5-C6 64°; C3-N7-C8-C9 -102°; N7-C8-C9-F10 61° | 0.62 |
| 3 | C1-O2-C3-C4 -13°; O2-C3-C4-S5 -73°; C3-C4-S5-C6 -65°; C3-N7-C8-C9 -102°; N7-C8-C9-F10 -179° | 1.19 |

## CO/C(CSC)=N/CCO

| conformer | shape | energy above the lowest (kcal/mol) |
| --- | --- | --- |
| 1 | C1-O2-C3-C4 179°; O2-C3-C4-S5 -107°; C3-C4-S5-C6 59°; C3-N7-C8-C9 156°; N7-C8-C9-O10 56°; hydrogen bond O10-H···N7 2.25 Å | 0.00 |
| 2 | C1-O2-C3-C4 178°; O2-C3-C4-S5 -104°; C3-C4-S5-C6 57°; C3-N7-C8-C9 -132°; N7-C8-C9-O10 -57°; hydrogen bond O10-H···N7 2.26 Å | 0.16 |
| 3 | C1-O2-C3-C4 -178°; O2-C3-C4-S5 95°; C3-C4-S5-C6 -177°; C3-N7-C8-C9 158°; N7-C8-C9-O10 56°; hydrogen bond O10-H···N7 2.26 Å | 1.16 |
| 4 | C1-O2-C3-C4 177°; O2-C3-C4-S5 -94°; C3-C4-S5-C6 -177°; C3-N7-C8-C9 -163°; N7-C8-C9-O10 -56°; hydrogen bond O10-H···N7 2.25 Å | 1.17 |
| 5 | C1-O2-C3-C4 178°; O2-C3-C4-S5 -102°; C3-C4-S5-C6 56°; C3-N7-C8-C9 99°; N7-C8-C9-O10 -71° | 1.24 |

## CO/C(CSC)=N\CCO

| conformer | shape | energy above the lowest (kcal/mol) |
| --- | --- | --- |
| 1 | C1-O2-C3-C4 11°; O2-C3-C4-S5 74°; C3-C4-S5-C6 64°; C3-N7-C8-C9 177°; N7-C8-C9-O10 55°; hydrogen bond O10-H···N7 2.26 Å | 0.00 |
| 2 | C1-O2-C3-C4 -8°; O2-C3-C4-S5 -76°; C3-C4-S5-C6 -68°; C3-N7-C8-C9 174°; N7-C8-C9-O10 56°; hydrogen bond O10-H···N7 2.26 Å | 0.12 |
| 3 | C1-O2-C3-C4 9°; O2-C3-C4-S5 75°; C3-C4-S5-C6 64°; C3-N7-C8-C9 -173°; N7-C8-C9-O10 -57°; hydrogen bond O10-H···N7 2.27 Å | 0.13 |

## CO/C(CSC)=N/CP(C)C

| conformer | shape | energy above the lowest (kcal/mol) |
| --- | --- | --- |
| 1 | C1-O2-C3-C4 179°; O2-C3-C4-S5 -103°; C3-C4-S5-C6 57°; C3-N7-C8-P9 -127°; N7-C8-P9-C10 47° | 0.00 |
| 2 | C1-O2-C3-C4 178°; O2-C3-C4-S5 -110°; C3-C4-S5-C6 45°; C3-N7-C8-P9 -108°; N7-C8-P9-C10 -77° | 0.69 |
| 3 | C1-O2-C3-C4 178°; O2-C3-C4-S5 -99°; C3-C4-S5-C6 62°; C3-N7-C8-P9 177°; N7-C8-P9-C10 51° | 1.20 |
| 4 | C1-O2-C3-C4 177°; O2-C3-C4-S5 -74°; C3-C4-S5-C6 -65°; C3-N7-C8-P9 86°; N7-C8-P9-C10 170° | 1.43 |
| 5 | C1-O2-C3-C4 178°; O2-C3-C4-S5 -73°; C3-C4-S5-C6 -67°; C3-N7-C8-P9 -152°; N7-C8-P9-C10 -51° | 1.75 |